Bonds broken and formed (calculated, gas phase, 298.15 K, bond dissociation enthalpies in kJ/mol, ±3 kJ/mol)

CC(C)(C)COc1cccc(C2CC2)c1 + CCl -> COc1cccc(C2CC2)c1 + CC(C)(C)CCl
Broken: O-C in CC(C)(C)COc1cccc(C2CC2)c1 286, C-Cl in CCl 350
Formed: O-C in COc1cccc(C2CC2)c1 271, C-Cl in CC(C)(C)CCl 360
ΔH = 636 - 631 = 5 kJ/mol